Bond lengths and angles (computed, isolated molecules, atoms numbered as in the SMILES, hydrogens last):

**CSCC(=C=O)C(C)C**

bond: length (Å)
- C1-S2: 1.798
- S2-C3: 1.816
- C3-C4: 1.504
- C4=C5: 1.316
- C5=O6: 1.167
- C4-C7: 1.516
- C7-C8: 1.523
- C7-C9: 1.526
- C1-H10: 1.087
- C1-H11: 1.088
- C1-H12: 1.088
- C3-H13: 1.090
- C3-H14: 1.090
- C7-H15: 1.094
- C8-H16: 1.089
- C8-H17: 1.092
- C8-H18: 1.090
- C9-H19: 1.090
- C9-H20: 1.089
- C9-H21: 1.091

angle: value (degrees)
- C1-S2-C3: 98.9
- S2-C3-C4: 113.8
- C3-C4-C5: 118.0
- C3-C4-C7: 121.4
- C5-C4-C7: 120.6
- C4-C5-O6: 179.4
- C4-C7-C8: 111.8
- C4-C7-C9: 110.9
- C8-C7-C9: 110.6

**c1nc2c([nH]1)C[C@@H]1CCCCC[C@@H]1C2**

bond: length (Å)
- C1:N2: 1.311
- N2:C3: 1.380
- C3:C4: 1.364
- C4:N5: 1.377
- C4-C6: 1.488
- C6-C7: 1.541
- C7-C8: 1.528
- C8-C9: 1.529
- C9-C10: 1.527
- C10-C11: 1.537
- C11-C12: 1.531
- C12-C13: 1.531
- C13-C14: 1.535
- N5:C1: 1.364
- C13-C7: 1.542
- C14-C3: 1.489
- C1-H15: 1.076
- N5-H16: 1.003
- C6-H17: 1.094
- C6-H18: 1.093
- C7-H19: 1.095
- C8-H20: 1.095
- C8-H21: 1.093
- C9-H22: 1.094
- C9-H23: 1.092
- C10-H24: 1.091
- C10-H25: 1.093
- C11-H26: 1.092
- C11-H27: 1.092
- C12-H28: 1.093
- C12-H29: 1.093
- C13-H30: 1.096
- C14-H31: 1.092
- C14-H32: 1.092

angle: value (degrees)
- N2-C1-N5: 112.0
- C1-N2-C3: 104.9
- N2-C3-C4: 110.9
- N2-C3-C14: 126.0
- C4-C3-C14: 123.1
- C3-C4-N5: 105.2
- C3-C4-C6: 126.8
- N5-C4-C6: 128.0
- C4-N5-C1: 107.0
- C4-C6-C7: 108.7
- C6-C7-C8: 110.5
- C6-C7-C13: 110.0
- C8-C7-C13: 115.1
- C7-C8-C9: 115.7

**CC(=O)/C=C/C=C/NC(C)=O**

bond: length (Å)
- C1-C2: 1.510
- C2=O3: 1.219
- C2-C4: 1.472
- C4=C5: 1.346
- C5-C6: 1.443
- C6=C7: 1.343
- C7-N8: 1.384
- N8-C9: 1.379
- C9-C10: 1.506
- C9=O11: 1.212
- C1-H12: 1.090
- C1-H13: 1.090
- C1-H14: 1.085
- C4-H15: 1.083
- C5-H16: 1.084
- C6-H17: 1.084
- C7-H18: 1.080
- N8-H19: 1.005
- C10-H20: 1.088
- C10-H21: 1.089
- C10-H22: 1.086

angle: value (degrees)
- C1-C2-O3: 120.9
- C1-C2-C4: 119.2
- O3-C2-C4: 119.8
- C2-C4-C5: 124.4
- C4-C5-C6: 124.0
- C5-C6-C7: 121.7
- C6-C7-N8: 124.1
- C7-N8-C9: 122.3
- N8-C9-C10: 115.0
- N8-C9-O11: 121.9
- C10-C9-O11: 123.1